Tautomers, computed (isolated molecules, 298.15 K, ±1.7 to 4 kJ/mol):

tautomer A,tautomer B,ΔH (A to B) (kJ/mol),ΔG (A to B) (kJ/mol),B at equilibrium (%)
CN=C1C=CCC(=C(O)NC2(OC)COCOC2)C1=NN,CNc1cccc(C(=O)NC2(OC)COCOC2)c1NN,-119.6,-120.1,>99
CNC1=CC=CC(C(=O)NC2(OC)COCOC2)C1=NN,CNc1cccc(C(=O)NC2(OC)COCOC2)c1NN,-67.7,-66.3,>99
CN=C1C=CCC(C(O)=NC2(OC)COCOC2)=C1NN,CNc1cccc(C(=O)NC2(OC)COCOC2)c1NN,-127.4,-125.7,>99
CNC1=C(N=N)C(=C(O)NC2(OC)COCOC2)CC=C1,CNc1cccc(C(=O)NC2(OC)COCOC2)c1NN,-204.1,-202.3,>99
C=C1C=CC=C(NC)N1,CNc1cccc(C)n1,-110.2,-112.1,>99
CN=c1cccc(C)[nH]1,CNc1cccc(C)n1,-56.1,-57.0,>99
CNc1cccc(F)c1C(O)=C(C(N)=O)C(N)=O,CNc1cccc(F)c1C(=O)C(C(N)=O)C(N)=O,7.0,5.7,9
CN=C1C=CCC(F)=C1C(=O)C(C(=N)O)C(N)=O,CNc1cccc(F)c1C(=O)C(C(N)=O)C(N)=O,-152.9,-150.6,>99
CN=C1C=CC=C(F)C1C(=O)C(C(N)=O)=C(N)O,CNc1cccc(F)c1C(=O)C(C(N)=O)C(N)=O,-94.6,-97.9,>99
CN=c1cccc([Si](C)(C)CC(C)(C)C)[nH]1,CNc1cccc([Si](C)(C)CC(C)(C)C)n1,-52.5,-52.5,>99